# Geometry (calculated, gas phase, Å, at the energy minimum)

34
C14H18O2
H -1.4352 -3.0252 -1.8436
C -1.9642 0.8677 0.7234
C -1.5614 1.0215 2.1561
C 1.1582 0.4747 0.9015
H 1.6237 -1.4913 1.4898
H -2.6766 0.4481 -1.7821
C -2.0309 -0.3085 0.1027
C -1.0566 -0.9266 -2.0689
H 1.7335 0.3846 -3.4964
C 1.5534 -0.7771 0.6786
C 0.8395 1.0145 2.2615
H 1.0774 1.1772 0.0792
C 1.9159 1.9769 2.7333
C -2.3163 -0.4899 -1.3589
H 0.6876 -3.7231 -2.8906
H 0.7611 0.1898 2.9804
C -0.1507 0.0239 -2.5388
H 1.8012 -1.1221 -0.3158
H 2.0261 2.7720 1.9880
H -3.0947 -1.2413 -1.5024
H 0.6994 2.8046 3.9520
H -1.4427 0.0386 2.6225
H -2.3202 1.5737 2.7108
C -0.7397 -2.2767 -2.2025
C 1.0443 -0.3647 -3.1324
C 1.3532 -1.7160 -3.2584
H -0.3848 1.0761 -2.4346
C 0.4574 -2.6714 -2.7922
H 2.8628 1.4478 2.8171
H -2.1738 1.7835 0.1800
H 2.2817 -2.0205 -3.7203
O 1.6128 2.5084 4.0044
O -0.3633 1.7789 2.3008
H -1.7777 -1.2083 0.6560

Structure: C=C[C@@H](CO)OC/C=C/Cc1ccccc1

34
C10H14BClN4O4
O 0.1588 1.7549 2.6281
H 0.0414 2.4296 3.2980
H 0.1010 0.0131 -2.5653
H -1.5445 -0.5861 1.5812
C -2.0957 0.0299 0.8798
N 3.8762 -2.2997 0.5150
O -2.9998 -0.8414 0.1675
C -2.9753 -0.5568 -1.1812
C 0.9041 -0.0730 0.6375
C 0.6335 0.4053 -1.7023
H 3.8526 -0.3573 1.2759
C -4.3487 -0.4918 -1.7032
H -1.7829 0.8798 -2.3206
H -2.6903 0.7571 1.4326
H -2.9262 1.5688 -1.1654
C -2.2169 0.7583 -1.3361
O 1.9176 3.1977 2.0073
H 0.3378 -0.2689 1.5437
N -5.4240 -0.3819 -2.1127
H 0.6928 1.4967 -1.7767
C 3.2860 -1.1464 0.8140
C -1.2305 0.7234 -0.1682
Cl -2.1641 -1.8914 -2.1108
O 1.5968 1.1771 0.8298
H -0.9999 1.7490 0.1441
H 0.8366 -2.8257 -0.5486
H 3.1113 -3.9587 -0.3652
N -0.0160 -0.0313 -0.4679
B 1.2272 2.0357 1.8195
H 1.6450 0.0104 -1.7265
N 2.9000 -3.0325 -0.0445
H 2.6511 3.2826 1.3972
C 1.7171 -2.3853 -0.1148
C 1.9282 -1.1414 0.4389

Structure: CN([C@@H]1CO[C@@](Cl)(C#N)C1)[C@H](OB(O)O)c1cn[nH]c1

34
C10H14BClN4O4
C -1.2647 -2.2906 -2.0836
C -0.0726 1.9673 -0.5355
H -2.0794 0.6900 1.0548
C -2.1762 -3.4364 -2.0095
N 3.8705 -0.3653 0.2688
H -0.8008 2.3244 -1.2605
C -1.3629 -0.0004 -2.2669
H -0.0458 -0.7603 1.3961
C 2.5834 -0.6921 0.2304
H 4.7879 1.1886 1.1910
C -0.8405 -1.7376 -0.7314
C -0.3896 -0.3327 -1.1270
O -1.8774 -1.2548 -2.7530
H 0.6291 -0.3779 -1.5284
C 1.7858 0.2296 0.9456
Cl 0.2163 -2.8604 -2.9814
H -0.0511 2.6630 0.2989
H -0.8879 0.5184 -3.0959
C 2.6862 1.1509 1.4344
N -2.8933 -4.3351 -1.8964
O -2.3611 0.8849 1.9648
C 0.3023 0.2435 1.1413
H -2.2961 1.9991 4.1247
N -0.4791 0.6464 -0.0502
O 0.0264 1.1200 2.2047
N 3.9023 0.7571 1.0037
H -1.7241 -1.6841 -0.0919
B -1.2646 1.2747 2.6707
H 2.5414 2.0151 2.0566
H 2.2869 -1.5813 -0.3016
H -2.2093 0.5793 -1.9004
H -0.0819 -2.3540 -0.2598
H 0.9174 1.9463 -1.0032
O -1.3775 1.8645 3.8900

Structure: CN([C@@H]1CO[C@](Cl)(C#N)C1)[C@H](OB(O)O)c1cn[nH]c1

51
C15H30BNO3Si
H -1.7743 1.9201 -0.4136
O -4.4181 -0.9592 0.8530
Si 2.6491 -0.8501 1.5090
H 0.2952 2.8899 -1.4545
H 1.7442 1.9048 -1.5536
C -1.8859 0.5105 -2.0220
H -5.3444 -0.7290 0.9534
H 4.7633 -2.1550 1.3702
H -0.7728 0.7905 1.8937
C 3.7666 -2.2365 0.9320
H -2.3092 0.3086 2.5515
C 0.6550 1.8697 -1.6220
H -0.4082 -2.3881 0.5193
H 3.3597 -3.2099 1.2118
H -1.9421 -1.0767 0.0259
B -3.6679 0.1207 0.4937
H 1.9137 -0.1113 3.7591
C 0.1073 0.9609 -0.5168
H -2.9763 0.5190 -2.0832
H -1.6506 2.4427 -2.9534
C 0.1010 -1.9042 1.3571
O -4.3267 1.3095 0.3202
H 0.3756 1.4293 0.4314
H -3.7434 2.0249 0.0665
C -1.5350 0.0140 1.8380
H -1.5879 -0.5204 -2.2326
C 3.4155 0.7778 1.0058
H 1.7562 -0.3081 -1.0383
H -1.3346 1.6556 -5.2947
N 1.0707 -0.9569 0.8229
C 0.8057 -0.4155 -0.5059
H 3.5840 0.8395 -0.0703
H 0.6204 -2.7102 1.8847
C 2.5077 -0.9383 3.3679
H 2.7903 1.6224 1.2987
H 0.6051 0.4255 -3.2275
H 2.0457 -1.8697 3.6985
O -2.4306 0.0658 -4.7464
H 0.2291 -1.1483 -1.0793
C -1.3027 1.4103 -3.0972
H 3.4988 -0.8867 3.8224
H 4.3859 0.8952 1.4920
C -1.4312 0.8909 -0.6092
C 0.2254 1.4297 -3.0151
C -2.1038 -0.0600 0.3946
H 3.8779 -2.2250 -0.1537
C -0.9303 -1.3022 2.3166
H 0.6422 2.0969 -3.7725
H -0.4606 -1.1376 3.2891
H -1.7245 -2.0392 2.4665
C -1.7301 1.0132 -4.4840

Structure: C[Si](C)(C)N1CCC[C@@H](B(O)O)[C@@H]2C[C@H](C=O)CC[C@@H]2C1

51
C15H30BNO3Si
C -0.7777 0.3424 -2.0361
H 0.5675 4.5570 3.0106
H -0.8208 0.2029 -3.1163
H -1.9587 2.9361 -0.0465
C -1.3597 -0.8802 -1.2983
C 2.2684 2.2588 1.4892
C 1.1599 -1.6589 1.5618
C -1.6457 1.8968 -0.1840
C 0.6485 -2.4560 -1.2071
H -2.4677 1.2962 0.2152
H 1.0939 3.7763 -1.1396
H 0.0930 0.5008 2.2784
H 0.4059 -2.2125 2.1330
H -2.4913 1.6476 -2.1355
C 0.4538 -0.7311 0.5696
C 0.6597 4.2002 -0.2334
H 1.2291 -0.1970 0.0098
H 2.2604 1.5156 2.2881
Si 0.5610 2.9276 1.1274
H 2.7097 1.7980 0.6043
H -2.1335 -0.5057 -0.6155
C 1.4174 -3.3918 -0.2856
H 0.2766 0.4535 -1.7772
H 1.3518 -1.7945 -1.7199
N -0.4531 1.6315 0.6119
H -1.3771 -0.0291 1.5015
H 1.2877 5.0354 0.0821
O -2.8756 -1.3130 -3.2707
O -2.3854 -3.1917 -1.9846
C -0.3479 -1.6092 -0.4070
H -0.9327 -2.2901 0.2221
C -1.4927 1.6459 -1.6888
H 2.1965 -3.9267 -0.8439
O -0.6060 -4.7011 -0.0885
H 0.1428 -3.0399 -1.9761
B -2.2065 -1.8593 -2.2103
H -0.9448 2.4794 -2.1345
H 2.5361 -3.3347 1.5716
C -0.0890 3.7506 2.6783
C -0.3674 0.3456 1.2966
H -0.3198 4.6067 -0.4886
H 1.0094 -5.1435 1.0082
C 2.1035 -2.6307 0.8563
H 1.7307 -1.0703 2.2838
H 2.9349 -2.0656 0.4298
C 0.5362 -4.4886 0.2539
H -3.4024 -1.9769 -3.7214
H -1.8499 -3.5865 -1.2863
H -0.1748 3.0332 3.4966
H 2.9256 3.0704 1.8076
H -1.0797 4.1760 2.5080

Structure: C[Si](C)(C)N1CCC[C@@H](B(O)O)[C@H]2C[C@H](C=O)CC[C@@H]2C1

29
C10H11F3N2O2S
C 0.3772 0.0541 -0.5537
H 0.2113 4.3262 0.3661
H 1.3080 1.6259 -1.6220
H -1.3387 0.7133 0.4689
C -0.8250 -0.1153 0.0025
C 2.2540 3.6624 0.6751
H 0.8928 -0.7785 -1.0231
N -2.7103 -1.5077 0.5845
C 1.1188 1.3488 -0.5719
C 0.9270 3.6272 -0.0600
C 2.4665 1.2340 0.1389
H 2.7021 4.6513 0.5671
H 3.4577 2.8324 -0.9004
C -2.3889 -3.5660 -0.1016
N -3.2087 -2.7853 0.5079
O -2.5740 -4.8878 -0.3429
C -1.5376 -1.3794 0.0317
H 1.0765 3.8858 -1.1163
H 2.0728 3.4938 1.7384
C -3.7875 -5.4450 -0.0211
C 3.1793 2.5818 0.1273
H 3.0717 0.4665 -0.3470
H 2.2793 0.9125 1.1659
H 4.1017 2.5303 0.7052
O 0.3184 2.3471 0.0247
S -0.9204 -2.8569 -0.6572
F -4.0255 -5.4033 1.2753
F -3.7153 -6.7064 -0.4007
F -4.7831 -4.8619 -0.6617

Structure: FC(F)(F)Oc1nnc(/C=C/[C@@H]2CCCCO2)s1